## Calculated geometry (gas phase, Å, at the energy minimum)

34
C12H15N3O3S
C 2.373 2.106 2.661
O 1.676 -2.788 -0.119
H 0.013 2.762 1.359
H 2.456 3.174 2.448
C -4.024 -1.127 -2.722
H -1.649 -2.125 -3.912
N -0.312 -1.771 -2.398
S 1.465 -1.418 -0.479
H -5.101 -1.096 -4.429
C 0.204 1.741 1.697
H 2.865 -0.541 2.621
H 3.582 -0.663 1.004
C -2.623 -1.208 -2.206
O -4.962 -0.996 -1.962
H 0.629 -0.907 1.636
H 0.882 0.791 3.521
C -0.199 -1.308 -1.161
O 2.345 -0.775 -1.408
C -2.369 -0.774 -0.909
N -1.149 -0.818 -0.372
H -3.402 -1.092 -4.692
H 3.368 1.748 0.732
H 1.082 1.359 -0.289
C 2.779 -0.217 1.586
C 1.204 1.079 0.754
C 1.367 -0.442 0.986
H 0.497 2.491 3.743
N -4.174 -1.237 -4.069
H -3.176 -0.388 -0.302
H 3.093 1.866 3.444
H -0.747 1.211 1.723
C 2.617 1.309 1.383
C -1.540 -1.721 -2.913
C 0.928 1.774 3.046
SMILES: NC(=O)c1cnc(S(=O)(=O)[C@H]2C[C@@H]3CCC[C@@H]32)nc1